## Computed conformers of c1cc2nncc(Cc3cncc4cnnnc34)c2cn1 (gas phase, atoms numbered as in the SMILES, hydrogens last, from a machine-learned potential, ±0.4 kJ/mol)

conformer  shape                                energy above the lowest (kJ/mol)
1          C6-C7-C8-C9 108°; C7-C8-C9-C10 -54°  0.0
2          C6-C7-C8-C9 111°; C7-C8-C9-C10 -38°  0.8
3          C6-C7-C8-C9 100°; C7-C8-C9-C10 106°  1.2
4          C6-C7-C8-C9 91°; C7-C8-C9-C10 96°    1.5